**Computed conformers of N[C@]12CCC[C@@H]1NC[C@@]2(Cl)S(=O)(=O)Nc1ncno1 (isolated molecules, atoms numbered as in the SMILES, hydrogens last, ±0.4 kJ/mol)**

| conformer | shape | relative energy (kJ/mol) |
| --- | --- | --- |
| 1 | H20-N1-C2-C3 163°; C8-C9-S11-O12 -174°; C9-S11-N14-C15 97°; S11-N14-C15-N16 -27° | 0.00 |
| 2 | H20-N1-C2-C3 178°; C8-C9-S11-O12 -174°; C9-S11-N14-C15 97°; S11-N14-C15-N16 -26° | 4.91 |
| 3 | H20-N1-C2-C3 162°; C8-C9-S11-O12 75°; C9-S11-N14-C15 -85°; S11-N14-C15-N16 139° | 5.31 |
| 4 | H20-N1-C2-C3 -83°; C8-C9-S11-O12 -63°; C9-S11-N14-C15 77°; S11-N14-C15-N16 -147° | 7.18 |
| 5 | H20-N1-C2-C3 -65°; C8-C9-S11-O12 50°; C9-S11-N14-C15 -104°; S11-N14-C15-N16 -156° | 8.99 |